Distorted molecules: computed positions (Å) and forces (eV/Å, ±0.009); atoms in the order of the SMILES, hydrogens last

## CN(/C=C\c1ccc(C#N)cc1)CBr

Energy above the relaxed shape: 3.719 eV

25
positions, forces
C 1.596 0.184 1.475 -3.861 7.444 2.233
N 2.203 0.027 0.268 -2.320 0.746 -1.504
C 1.770 0.999 -0.631 -3.839 -0.937 -2.455
C 0.535 1.139 -1.244 -1.054 -4.969 4.353
C -0.740 0.275 -0.886 -1.080 4.726 -1.090
C -2.071 0.971 -1.129 1.523 -0.638 0.082
C -3.252 0.339 -0.706 4.254 -2.579 0.099
C -3.088 -1.054 -0.170 -3.241 3.020 -0.549
C -4.326 -1.726 0.193 4.656 2.242 -1.361
N -5.297 -2.174 0.530 -4.111 -2.011 1.307
C -1.883 -1.607 0.068 -1.810 -1.181 0.351
C -0.784 -0.906 -0.246 5.790 -2.789 -0.158
C 3.521 -0.170 0.364 4.614 -3.906 -0.990
Br 4.652 1.271 0.811 1.145 2.190 1.066
H 1.899 -0.459 2.144 0.850 -3.995 3.302
H 0.474 0.456 1.456 1.771 -1.388 -0.185
H 1.931 1.243 2.078 -0.273 -2.117 -1.660
H 2.422 1.523 -1.191 3.047 1.811 -0.938
H 0.235 1.805 -1.947 0.257 2.306 -1.917
H -2.056 1.982 -1.677 -0.177 -1.681 1.103
H -4.158 0.802 -0.849 -2.050 0.591 -0.145
H -1.859 -2.603 0.470 0.266 -0.159 0.108
H 0.226 -1.556 -0.129 -2.164 2.011 -0.110
H 3.890 -1.027 1.133 -1.469 1.849 -1.962
H 3.968 -0.348 -0.651 -0.725 -0.587 1.021

Bond to hydrogen, length, relaxed length, force on H away from its neighbour:
C1–H15 0.976 1.089 5.159
C1–H16 1.155 1.084 -2.045
C1–H17 1.264 1.092 -2.638
C3–H18 1.007 1.084 3.438
C4–H19 1.014 1.082 2.768
C6–H20 1.150 1.081 -2.006
C7–H21 1.027 1.080 2.094
C11–H22 1.074 1.081 0.194
C12–H23 1.207 1.080 -2.905
C13–H24 1.209 1.083 -3.007
C13–H25 1.123 1.082 -1.118

## C=CO[C@H](Cl)/C=C\O

Energy above the relaxed shape: 1.563 eV

15
positions, forces
C -1.196 -2.348 0.085 -2.140 2.561 6.691
C -0.940 -1.292 0.935 -0.951 -2.520 -1.951
O -0.210 -0.243 0.600 1.095 2.246 0.100
C 0.285 -0.095 -0.688 1.954 2.842 1.593
Cl 1.683 -1.124 -0.879 0.909 -0.728 -0.377
C 0.737 1.402 -0.955 -1.848 -6.370 -0.368
C 0.826 2.292 -0.070 0.573 5.039 4.799
O 0.585 2.262 1.335 3.427 7.768 -4.186
H -0.722 -2.484 -0.753 2.223 -0.725 -4.489
H -1.897 -3.038 0.500 -0.116 -0.625 -0.186
H -1.302 -1.129 1.936 -0.386 -0.471 0.017
H -0.406 -0.369 -1.387 -1.935 -0.886 -1.819
H 0.946 1.534 -1.951 0.568 0.712 -1.987
H 1.145 3.306 -0.346 -0.140 -0.512 0.200
H 0.284 1.486 1.484 -3.235 -8.329 1.965

Bond to hydrogen, length, relaxed length, force on H away from its neighbour:
C1–H9 0.972 1.077 5.054
C1–H10 1.068 1.078 0.408
C2–H11 1.077 1.079 0.074
C4–H12 1.020 1.088 2.794
C6–H13 1.026 1.079 2.136
C7–H14 1.098 1.080 -0.564
O8–H15 0.846 0.964 9.142

## C#CC[C@H](C=C)OC/C=C\c1ccccc1

Energy above the relaxed shape: 11.685 eV

32
positions, forces
C -3.346 -2.645 2.769 3.263 3.333 -3.350
C -2.871 -1.718 1.922 -5.699 -20.288 14.193
C -2.716 -0.684 1.344 1.593 14.786 -10.914
C -1.365 0.039 1.534 1.420 -3.713 -4.864
C -1.330 0.565 2.785 -0.794 5.265 6.416
C -0.610 0.189 3.915 -2.763 4.113 -0.286
O -1.223 1.024 0.403 -1.734 -2.555 2.372
C 0.065 1.465 0.452 2.276 -2.924 6.295
C 0.276 2.387 -0.497 4.808 4.409 -12.043
C 1.045 2.039 -1.823 -3.479 -1.809 4.346
C 1.409 0.690 -2.329 -0.793 -3.314 1.654
C 2.506 0.473 -3.118 -1.797 12.164 1.568
C 3.067 -0.616 -3.406 4.098 -9.348 -3.510
C 2.549 -1.898 -3.112 -7.380 13.638 5.048
C 1.168 -1.794 -2.200 7.256 -12.707 -4.785
C 0.777 -0.692 -1.927 -5.343 14.444 4.615
H -3.338 -3.554 3.481 -0.095 2.038 -1.822
H -3.498 0.064 1.449 -0.282 0.484 1.115
H -2.974 -0.737 0.237 1.144 -0.422 0.387
H -0.481 -0.760 1.536 -1.620 1.295 -0.928
H -2.084 1.513 2.788 1.862 -1.949 0.663
H -0.673 0.903 4.928 0.213 -2.526 -2.882
H -0.030 -0.664 3.777 1.240 -1.209 0.517
H 0.300 2.043 1.424 -0.587 -1.023 -0.551
H 0.799 0.515 0.555 -1.137 2.159 -0.886
H 0.021 3.514 -0.622 0.088 -2.228 1.297
H 1.149 2.668 -2.659 0.192 1.811 -0.258
H 3.095 1.623 -3.418 -1.557 -3.591 0.624
H 3.940 -0.527 -4.073 -0.216 -0.485 0.533
H 2.791 -2.736 -3.266 4.143 -11.301 -2.671
H 0.748 -2.841 -1.870 0.635 2.426 -0.625
H -0.098 -0.446 -1.217 1.045 -0.974 -1.271

Bond to hydrogen, length, relaxed length, force on H away from its neighbour:
C1–H17 1.155 1.060 -2.729
C3–H18 1.087 1.091 0.644
C3–H19 1.138 1.090 -0.616
C4–H20 1.192 1.099 -2.072
C5–H21 1.211 1.085 -2.683
C6–H22 1.241 1.080 -3.817
C6–H23 1.041 1.082 1.613
C8–H24 1.155 1.093 -1.095
C8–H25 1.205 1.094 -2.471
C9–H26 1.162 1.082 -2.319
C10–H27 1.051 1.083 1.308
C12–H28 1.326 1.082 -3.946
C13–H29 1.102 1.080 -0.533
C14–H30 0.886 1.081 12.288
C15–H31 1.175 1.082 -2.563
C16–H32 1.153 1.082 -1.783

## O=[N+]([O-])[C@H]1C=C(Cc2ccccc2)C1

Energy above the relaxed shape: 0.377 eV

25
positions, forces
O 0.769 -3.880 2.570 -0.046 -2.352 2.419
N 0.689 -3.143 1.661 -0.191 2.673 -3.018
O -0.065 -3.228 0.687 0.102 -0.331 0.411
C 1.564 -1.918 1.688 0.865 -0.482 1.608
C 2.114 -1.431 0.400 0.283 -0.111 -0.433
C 1.461 -0.269 0.466 -0.317 -0.140 0.258
C 1.331 0.896 -0.413 -0.217 -0.730 -1.097
C -0.096 1.152 -0.826 -0.342 1.085 0.002
C -0.606 2.451 -0.902 0.849 -0.862 0.444
C -1.916 2.653 -1.286 -0.313 2.979 -0.433
C -2.743 1.644 -1.651 0.442 -2.556 0.117
C -2.231 0.304 -1.581 -2.373 1.582 -0.452
C -0.962 0.121 -1.163 1.712 -1.962 0.366
C 0.778 -0.602 1.777 -0.068 0.625 0.279
H 2.245 -2.089 2.547 -0.267 -0.004 -0.661
H 2.815 -1.842 -0.311 -0.070 -0.131 0.030
H 1.953 0.730 -1.299 -0.088 -0.023 -0.007
H 1.733 1.743 0.063 0.393 1.297 0.691
H 0.031 3.267 -0.607 0.000 0.283 -0.072
H -2.272 3.716 -1.389 0.313 -1.215 0.305
H -3.754 1.808 -1.931 -0.569 0.195 -0.258
H -2.902 -0.526 -1.823 0.450 0.247 0.087
H -0.579 -0.904 -1.074 -0.165 0.330 -0.070
H 1.001 0.043 2.644 0.119 -0.315 -0.350
H -0.288 -0.728 1.729 -0.502 -0.082 -0.164

Bond to hydrogen, length, relaxed length, force on H away from its neighbour:
C4–H15 1.109 1.085 -0.675
C5–H16 1.080 1.079 -0.015
C7–H17 1.095 1.092 -0.041
C7–H18 1.051 1.093 1.508
C9–H19 1.076 1.083 0.195
C10–H20 1.126 1.082 -1.274
C11–H21 1.062 1.080 0.640
C12–H22 1.094 1.080 -0.482
C13–H23 1.098 1.083 -0.371
C14–H24 1.103 1.088 -0.435
C14–H25 1.074 1.089 0.515

## CC(=O)OCC(=O)/N=C\[C@H]1CO1

Energy above the relaxed shape: 0.300 eV

21
positions, forces
C 0.963 0.036 -3.376 4.895 -1.380 0.521
C 0.559 0.375 -2.013 -0.976 0.334 0.498
O 1.137 0.206 -0.969 0.119 -0.048 -0.276
O -0.669 0.929 -2.085 -0.293 0.196 0.452
C -1.253 1.188 -0.821 -0.054 0.029 -0.031
C -1.554 -0.108 -0.087 -0.004 0.045 0.017
O -1.607 -1.180 -0.632 0.003 -0.035 -0.018
N -1.887 0.109 1.255 0.014 -0.018 0.019
C -1.107 -0.250 2.192 0.006 0.017 -0.030
C 0.234 -0.855 2.039 -0.026 -0.016 -0.029
C 1.278 -0.455 2.989 0.013 -0.009 0.014
O 0.610 -1.701 3.132 0.005 0.013 -0.008
H 0.490 -0.838 -3.737 -0.856 -0.668 -0.318
H 0.926 0.834 -4.062 -0.504 0.927 -0.667
H 2.114 -0.263 -3.303 -2.334 0.597 -0.211
H -0.606 1.812 -0.208 0.003 0.010 0.007
H -2.185 1.713 -1.016 0.002 0.000 0.025
H -1.431 -0.092 3.219 -0.008 -0.002 0.010
H 0.525 -1.197 1.056 -0.004 -0.003 0.020
H 1.049 0.277 3.755 -0.006 0.011 0.007
H 2.308 -0.512 2.668 0.006 -0.003 -0.005

Bond to hydrogen, length, relaxed length, force on H away from its neighbour:
C1–H13 1.057 1.088 1.044
C1–H14 1.053 1.087 1.155
C1–H15 1.191 1.084 -2.418
C5–H16 1.088 1.088 0.011
C5–H17 1.087 1.087 -0.006
C9–H18 1.088 1.088 0.012
C10–H19 1.081 1.081 -0.018
C11–H20 1.084 1.084 0.014
C11–H21 1.080 1.080 0.007

## CSC[C@H](N)CC#N

Energy above the relaxed shape: 0.270 eV

18
positions, forces
C -0.204 1.314 -2.473 -1.524 -0.420 0.964
S 0.098 -0.446 -2.294 0.361 -0.026 -0.630
C -0.638 -0.763 -0.730 0.374 0.410 1.788
C 0.174 -0.199 0.505 -1.085 1.136 -1.671
N 1.466 -0.788 0.579 1.296 -0.480 -2.735
C -0.568 -0.522 1.763 -0.721 0.250 1.039
C 0.123 0.069 2.924 0.055 -0.084 0.090
N 0.724 0.518 3.807 -0.172 -0.055 -0.224
H 0.119 1.565 -3.442 0.281 0.375 -1.228
H -1.298 1.507 -2.365 0.853 -0.039 -0.179
H 0.338 1.907 -1.763 0.284 0.235 0.413
H -1.684 -0.442 -0.683 0.200 0.199 -0.067
H -0.637 -1.827 -0.602 -0.003 -0.777 -0.113
H 0.179 0.919 0.362 0.067 -0.705 0.294
H 1.941 -0.688 -0.382 -0.862 -0.209 2.003
H 2.042 -0.328 1.253 0.356 0.292 0.366
H -0.596 -1.608 1.924 -0.156 0.284 -0.153
H -1.588 -0.094 1.733 0.398 -0.387 0.044

Bond to hydrogen, length, relaxed length, force on H away from its neighbour:
C1–H9 1.052 1.087 1.307
C1–H10 1.116 1.088 -0.860
C1–H11 1.072 1.087 0.547
C3–H12 1.095 1.091 -0.136
C3–H13 1.072 1.091 0.758
C4–H14 1.127 1.098 -0.736
N5–H15 1.077 1.013 -2.188
N5–H16 0.999 1.013 0.587
C6–H17 1.098 1.090 -0.299
C6–H18 1.107 1.089 -0.518

## FC[C@H]1CCC=C1S

Energy above the relaxed shape: 4.649 eV

17
positions, forces
F -0.551 0.929 1.892 0.502 0.379 0.616
C -0.864 -0.331 1.480 -5.375 0.769 0.425
C -0.426 -0.535 0.111 -6.431 -4.741 -2.036
C -0.903 0.510 -0.940 1.253 0.827 5.209
C 0.329 1.288 -1.052 -5.689 9.481 -3.888
C 1.259 0.569 -0.527 14.503 -2.279 -1.467
C 0.926 -0.607 -0.168 3.865 -4.220 3.432
S 2.036 -1.863 0.671 1.163 4.090 -0.466
H -2.101 -0.444 1.597 2.694 0.718 -0.968
H -0.684 -1.079 2.172 1.818 -1.193 1.463
H -0.914 -1.620 -0.197 0.680 2.257 0.814
H -1.225 0.034 -1.707 -1.419 -3.037 -5.405
H -1.688 1.110 -0.640 -1.726 1.046 1.072
H 0.192 2.237 -0.438 0.060 -0.642 -0.396
H 0.495 1.772 -2.048 0.194 -0.847 0.510
H 2.572 0.715 -0.926 -3.952 -0.017 1.679
H 1.316 -2.858 0.505 -2.138 -2.591 -0.595

Bond to hydrogen, length, relaxed length, force on H away from its neighbour:
C2–H9 1.248 1.090 -2.827
C2–H10 1.035 1.089 2.157
C3–H11 1.229 1.095 -2.467
C4–H12 0.958 1.089 6.311
C4–H13 1.033 1.089 2.231
C5–H14 1.139 1.091 -0.756
C5–H15 1.120 1.090 -0.791
C6–H16 1.380 1.080 -4.247
S8–H17 1.239 1.339 3.402

## CS(=O)(=O)c1ccc(Cc2ccccc2)o1

Energy above the relaxed shape: 6.189 eV

28
positions, forces
C -1.260 -2.071 4.114 -1.063 1.621 1.617
S -0.734 -0.336 4.141 -9.051 0.201 -2.374
O 0.379 -0.141 4.941 2.463 0.443 1.812
O -2.092 0.385 4.346 4.710 -1.659 -0.548
C -0.226 -0.171 2.454 6.648 1.642 5.976
C 1.090 0.167 2.229 -8.706 -1.214 -10.713
C 1.084 0.216 0.569 -4.522 -0.941 7.376
C -0.254 0.107 0.336 1.125 0.231 -1.142
C -1.073 0.083 -0.924 0.444 1.814 1.177
C -0.129 0.504 -2.027 -2.481 -11.226 -0.297
C 0.113 1.634 -2.536 -4.798 9.304 7.028
C 0.953 2.043 -3.388 4.559 -4.466 -7.600
C 1.452 0.921 -4.240 0.481 0.428 3.268
C 1.326 -0.421 -3.766 -2.732 1.690 -0.773
C 0.308 -0.681 -2.800 1.822 0.811 1.332
O -0.930 -0.051 1.466 -6.611 -0.934 -4.094
H -0.382 -2.581 3.973 1.963 -1.670 -0.532
H -1.627 -2.258 5.129 0.068 0.040 -0.179
H -2.050 -2.318 3.414 0.160 0.477 -0.271
H 1.833 0.189 2.739 8.625 0.244 6.339
H 1.728 0.558 -0.076 3.762 1.351 -3.110
H -1.559 -0.873 -0.994 0.350 -0.725 -0.642
H -1.934 0.739 -0.799 0.189 0.533 -0.007
H -0.417 2.581 -1.812 1.311 -2.410 -2.049
H 1.133 2.948 -3.785 0.280 3.244 -0.563
H 2.126 1.053 -5.054 0.257 0.492 -0.493
H 1.688 -1.137 -4.461 0.370 -0.970 0.005
H 0.046 -1.737 -2.460 0.375 1.649 -0.540

Bond to hydrogen, length, relaxed length, force on H away from its neighbour:
C1–H17 1.025 1.085 2.585
C1–H18 1.095 1.087 -0.195
C1–H19 1.084 1.087 -0.050
C6–H20 0.901 1.074 10.701
C7–H21 0.974 1.075 5.024
C9–H22 1.075 1.092 0.528
C9–H23 1.090 1.092 0.171
C11–H24 1.305 1.083 -3.419
C12–H25 1.005 1.080 3.195
C13–H26 1.065 1.081 0.600
C14–H27 1.061 1.081 0.777
C15–H28 1.140 1.082 -1.775